Computed vibrations (isolated molecules, harmonic):

FC(F)(F)[C@H]1OCC[C@H]2[C@H]1CCCCC[C@@H]2/C=N/C1CCCCC1, C19H30F3NO:

Harmonic vibrations (cm^-1): 20, 25, 38, 53, 69, 76, 90, 111, 121, 141, 161, 172, 223, 228, 230, 250, 257, 272, 285, 303, 342, 346, 360, 379, 389, 417, 431, 450, 464, 485, 492, 517, 522, 532, 552, 579, 587, 691, 703, 724, 745, 789, 800, 815, 845, 859, 865, 869, 877, 904, 910, 915, 932, 937, 940, 966, 985, 986, 998, 1007, 1015, 1052, 1061, 1068, 1087, 1093, 1096, 1100, 1114, 1124, 1128, 1133, 1146, 1157, 1174, 1181, 1188, 1196, 1206, 1212, 1222, 1241, 1251, 1270, 1273, 1284, 1289, 1293, 1298, 1312, 1317, 1322, 1333, 1335, 1338, 1348, 1360, 1371, 1372, 1376, 1380, 1383, 1384, 1387, 1388, 1390, 1398, 1400, 1412, 1417, 1420, 1424, 1443, 1487, 1489, 1492, 1492, 1493, 1496, 1498, 1500, 1509, 1512, 1512, 1531, 1717, 2935, 2974, 2988, 2993, 3012, 3013, 3018, 3020, 3021, 3025, 3026, 3028, 3029, 3030, 3031, 3041, 3062, 3066, 3068, 3071, 3073, 3075, 3077, 3079, 3082, 3084, 3089, 3094, 3098, 3111
Zero-point energy: 1250.3 kJ/mol
Entropy at 298.15 K (vibrations below 60 cm^-1 counted as 60): 651.1 J/(mol K)
Rotational constants (GHz): 0.481, 0.109, 0.099

FC(F)(F)[C@H]1OCC[C@H]2[C@@H]1CCCCC[C@@H]2/C=N/C1CCCCC1, C19H30F3NO:

Harmonic vibrations (cm^-1): 18, 29, 33, 58, 60, 80, 85, 110, 120, 152, 169, 196, 211, 226, 230, 254, 258, 277, 289, 313, 321, 340, 360, 380, 396, 403, 437, 450, 464, 490, 500, 517, 528, 567, 588, 596, 666, 684, 708, 718, 767, 799, 800, 813, 820, 834, 850, 861, 864, 885, 903, 908, 918, 940, 947, 958, 970, 977, 997, 1001, 1028, 1051, 1055, 1068, 1079, 1092, 1093, 1105, 1115, 1124, 1127, 1137, 1152, 1162, 1166, 1176, 1184, 1202, 1211, 1216, 1233, 1242, 1261, 1270, 1286, 1289, 1291, 1294, 1297, 1304, 1318, 1326, 1333, 1334, 1338, 1345, 1366, 1370, 1372, 1378, 1381, 1382, 1386, 1388, 1388, 1396, 1398, 1402, 1410, 1415, 1418, 1429, 1442, 1486, 1486, 1491, 1492, 1493, 1496, 1498, 1505, 1511, 1523, 1531, 1534, 1719, 2935, 2967, 3014, 3018, 3018, 3019, 3020, 3025, 3025, 3026, 3030, 3036, 3041, 3045, 3047, 3053, 3056, 3058, 3066, 3072, 3076, 3077, 3079, 3084, 3089, 3092, 3102, 3112, 3116, 3122
Zero-point energy: 1252.5 kJ/mol
Entropy at 298.15 K (vibrations below 60 cm^-1 counted as 60): 649.4 J/(mol K)
Rotational constants (GHz): 0.478, 0.114, 0.103